**Computed conformers (isolated molecules, atoms numbered as in the SMILES, hydrogens last, ±0.1 kcal/mol)**

C=Cc1ncc(/N=N/C#Cn2cnc([C@@H](O)C(C)=O)n2)nc1C:

{"conformer": "1", "shape": "C1-C2-C3-N4 0°; C5-C6-N7-N8 -177°; N13-C14-C15-O16 -66°; C14-C15-O16-H30 120°; C14-C15-C17-C18 54°; hydrogen bond O16-H···O19 1.98 Å", "delta_e_kcal_per_mol": 0.00}
{"conformer": "2", "shape": "C1-C2-C3-N4 1°; C5-C6-N7-N8 15°; N13-C14-C15-O16 -67°; C14-C15-O16-H30 121°; C14-C15-C17-C18 54°; hydrogen bond O16-H···O19 1.98 Å", "delta_e_kcal_per_mol": 0.20}
{"conformer": "3", "shape": "C1-C2-C3-N4 1°; C5-C6-N7-N8 14°; N13-C14-C15-O16 140°; C14-C15-O16-H30 120°; C14-C15-C17-C18 54°; hydrogen bond O16-H···O19 1.98 Å", "delta_e_kcal_per_mol": 0.85}
{"conformer": "4", "shape": "C1-C2-C3-N4 0°; C5-C6-N7-N8 173°; N13-C14-C15-O16 148°; C14-C15-O16-H30 107°; C14-C15-C17-C18 67°; hydrogen bond O16-H···O19 2.00 Å", "delta_e_kcal_per_mol": 1.01}
{"conformer": "5", "shape": "C1-C2-C3-N4 -1°; C5-C6-N7-N8 176°; N13-C14-C15-O16 149°; C14-C15-O16-H30 106°; C14-C15-C17-C18 68°; hydrogen bond O16-H···O19 2.01 Å", "delta_e_kcal_per_mol": 1.09}

C=Cc1ncc(/N=N\C#Cn2cnc([C@@H](O)C(C)=O)n2)nc1C:

{"conformer": "1", "shape": "C1-C2-C3-N4 3°; C5-C6-N7-N8 164°; N13-C14-C15-O16 -66°; C14-C15-O16-H30 123°; C14-C15-C17-C18 53°; hydrogen bond O16-H···O19 1.98 Å", "delta_e_kcal_per_mol": 0.00}
{"conformer": "2", "shape": "C1-C2-C3-N4 1°; C5-C6-N7-N8 166°; N13-C14-C15-O16 82°; C14-C15-O16-H30 121°; C14-C15-C17-C18 57°; hydrogen bond O16-H···O19 1.97 Å", "delta_e_kcal_per_mol": 0.93}
{"conformer": "3", "shape": "C1-C2-C3-N4 1°; C5-C6-N7-N8 164°; N13-C14-C15-O16 151°; C14-C15-O16-H30 106°; C14-C15-C17-C18 69°; hydrogen bond O16-H···O19 2.01 Å", "delta_e_kcal_per_mol": 1.25}
{"conformer": "4", "shape": "C1-C2-C3-N4 2°; C5-C6-N7-N8 166°; N13-C14-C15-O16 138°; C14-C15-O16-H30 114°; C14-C15-C17-C18 60°; hydrogen bond O16-H···O19 1.99 Å", "delta_e_kcal_per_mol": 1.33}
{"conformer": "5", "shape": "C1-C2-C3-N4 -3°; C5-C6-N7-N8 -164°; N13-C14-C15-O16 145°; C14-C15-O16-H30 111°; C14-C15-C17-C18 63°; hydrogen bond O16-H···O19 1.99 Å", "delta_e_kcal_per_mol": 1.33}

C=Cc1ncc(NC(=O)c2ccccc2)s1:

{"conformer": "1", "shape": "C1-C2-C3-N4 178°; C5-C6-N7-C8 179°; C6-N7-C8-O9 -1°; N7-C8-C10-C11 -25°", "delta_e_kcal_per_mol": 0.00}
{"conformer": "2", "shape": "C1-C2-C3-N4 -2°; C5-C6-N7-C8 179°; C6-N7-C8-O9 0°; N7-C8-C10-C11 -25°", "delta_e_kcal_per_mol": 0.60}
{"conformer": "3", "shape": "C1-C2-C3-N4 -179°; C5-C6-N7-C8 2°; C6-N7-C8-O9 1°; N7-C8-C10-C11 25°", "delta_e_kcal_per_mol": 1.60}
{"conformer": "4", "shape": "C1-C2-C3-N4 1°; C5-C6-N7-C8 3°; C6-N7-C8-O9 0°; N7-C8-C10-C11 -155°", "delta_e_kcal_per_mol": 2.36}
{"conformer": "5", "shape": "C1-C2-C3-N4 -179°; C5-C6-N7-C8 -44°; C6-N7-C8-O9 157°; N7-C8-C10-C11 147°", "delta_e_kcal_per_mol": 3.92}